Computed electron affinities of radicals (isolated molecules, 298.15 K, ±0.5 kcal/mol)

radical,anion,electron affinity (kcal/mol)
CS[CH]C(=O)c1cccc(Br)c1,CS[CH-]C(=O)c1cccc(Br)c1,51.0
[C]#CC1CCCCC1C(=O)O,[C-]#CC1CCCCC1C(=O)O,85.4
C#CC1CCCC[C]1C(=O)O,C#CC1CCCC[C-]1C(=O)O,41.7
C#CC1CCCCC1C([O])=O,C#CC1CCCCC1C(=O)[O-],83.6
CC#C[CH]C(=O)C=O,CC#C[CH-]C(=O)C=O,56.0